Deprotonation enthalpies, calculated (gas phase, 298.15 K, ±0.5 kcal/mol):

**COP(=O)(CCO)OC**

ion formed	atom	deprotonation enthalpy (kcal/mol)
COP(=O)(CC[O-])OC	O	367.7

**COP(=O)(CS)OC**

ion formed	atom	deprotonation enthalpy (kcal/mol)
COP(=O)(C[S-])OC	S	340.5

**COP(C)(=O)OCC=O**

ion formed	atom	deprotonation enthalpy (kcal/mol)
COP(C)(=O)O[CH-]C=O	C	351.9

**COP(C)(=O)OCCO**

ion formed	atom	deprotonation enthalpy (kcal/mol)
COP(C)(=O)OCC[O-]	O	365.8

**C#CCCP(C)(C)=O**

ion formed	atom	deprotonation enthalpy (kcal/mol)
[C-]#CCCP(C)(C)=O	C	368.0